Conformers (computed, gas phase, atoms numbered as in the SMILES, hydrogens last, machine-learned potential, ±0.1 kcal/mol)

C[C@H]1[C@@H]2CCO[C@]2(S)C[C@]1(C=O)C(=O)O

| conformer | shape | ΔE (kcal/mol) |
| --- | --- | --- |
| 1 | O6-C7-S8-H25 -63°; C9-C10-C11-O12 20°; C9-C10-C13-O14 135°; C10-C13-O15-H29 -1°; hydrogen bond O15-H···O6 1.77 Å | 0.00 |
| 2 | O6-C7-S8-H25 178°; C9-C10-C11-O12 22°; C9-C10-C13-O14 121°; C10-C13-O15-H29 179° | 0.87 |
| 3 | O6-C7-S8-H25 177°; C9-C10-C11-O12 24°; C9-C10-C13-O14 -104°; C10-C13-O15-H29 -178° | 0.88 |
| 4 | O6-C7-S8-H25 -56°; C9-C10-C11-O12 23°; C9-C10-C13-O14 -112°; C10-C13-O15-H29 -179° | 1.26 |
| 5 | O6-C7-S8-H25 -55°; C9-C10-C11-O12 21°; C9-C10-C13-O14 118°; C10-C13-O15-H29 179° | 1.54 |

C[C@H]1[C@H]2COCO[C@@]2(C(F)F)[C@H]2O[C@]21C(F)F

| conformer | shape | ΔE (kcal/mol) |
| --- | --- | --- |
| 1 | O7-C8-C9-F10 65°; O13-C14-C15-F16 -163° | 0.00 |
| 2 | O7-C8-C9-F10 67°; O13-C14-C15-F16 -54° | 0.74 |
| 3 | O7-C8-C9-F10 -58°; O13-C14-C15-F16 -160° | 1.94 |
| 4 | O7-C8-C9-F10 60°; O13-C14-C15-F16 72° | 3.85 |
| 5 | O7-C8-C9-F10 63°; O13-C14-C15-F16 -163° | 4.31 |